# Computed bond dissociation enthalpies of O=C(NC1CSc2ncnc(B(O)O)c2C1)C1CCCCNC1 (gas phase, 298.15 K, from a machine-learned potential, ±0.8 kcal/mol)

| bond | radicals formed | bond dissociation enthalpy (kcal/mol) |
| --- | --- | --- |
| B-O | O=C(NC1CSc2ncnc([B]O)c2C1)C1CCCCNC1 + [OH] | 151.4 |
| O-H | [O]B(O)c1ncnc2c1CC(NC(=O)C1CCCCNC1)CS2 + [H] | 115.7 |
| C-B | O=C(NC1CSc2ncn[c]c2C1)C1CCCCNC1 + O[B]O | 112.9 |
| C-H | O=C(NC1CSc2n[c]nc(B(O)O)c2C1)C1CCCCNC1 + [H] | 109.0 |
| N-H | O=C([N]C1CSc2ncnc(B(O)O)c2C1)C1CCCCNC1 + [H] | 107.9 |
| C-H | O=C(NC1CSc2ncnc(B(O)O)c2C1)C1[CH]CCCNC1 + [H] | 99.4 |
| C-N | O=[C]C1CCCCNC1 + [NH]C1CSc2ncnc(B(O)O)c2C1 | 98.6 |
| C-H | O=C(NC1CSc2ncnc(B(O)O)c2C1)C1C[CH]CCNC1 + [H] | 98.2 |
| C-N | [NH]C(=O)C1CCCCNC1 + OB(O)c1ncnc2c1C[CH]CS2 | 96.9 |
| C-H | O=C(NC1CSc2ncnc(B(O)O)c2C1)C1CC[CH]CNC1 + [H] | 96.0 |
| N-H | O=C(NC1CSc2ncnc(B(O)O)c2C1)C1CCCC[N]C1 + [H] | 93.9 |
| C-H | O=C(NC1[CH]Sc2ncnc(B(O)O)c2C1)C1CCCCNC1 + [H] | 93.5 |
| C-H | O=C(NC1CSc2ncnc(B(O)O)c2C1)[C]1CCCCNC1 + [H] | 91.3 |
| C-H | O=C(NC1CSc2ncnc(B(O)O)c2C1)C1[CH]NCCCC1 + [H] | 90.2 |
| C-H | O=C(NC1CSc2ncnc(B(O)O)c2C1)C1CCC[CH]NC1 + [H] | 89.7 |
| C-H | O=C(N[C]1CSc2ncnc(B(O)O)c2C1)C1CCCCNC1 + [H] | 89.7 |
| C-H | O=C(NC1[CH]c2c(ncnc2B(O)O)SC1)C1CCCCNC1 + [H] | 87.7 |
| C-C | O=[C]NC1CSc2ncnc(B(O)O)c2C1 + [CH]1CCCCNC1 | 85.5 |